Computed bonds broken and formed (isolated molecules, 298.15 K, bond dissociation enthalpies in kJ/mol, from a machine-learned potential, ±1.8 kJ/mol)

CCC=CCC(C)=O + [H][H] → CC + C=CCC(C)=O; broken C-C in CCC=CCC(C)=O 419.8, H-H in [H][H] 435.4; formed C-H in CC 422.8, C-H in C=CCC(C)=O 463.9; ΔH 855.2 - 886.7 = -31.5 kJ/mol

CCC=CCF + Br → FCC=CCBr + C; broken C-C in CCC=CCF 314.8, Br-H in Br 364.7; formed C-Br in FCC=CCBr 234.5, C-H in C 438.0; ΔH 679.5 - 672.5 = 7.0 kJ/mol

CCC=CN + Br → NBr + C=CCC; broken N-C in CCC=CN 424.6, Br-H in Br 364.7; formed N-Br in NBr 217.8, C-H in C=CCC 466.1; ΔH 789.3 - 683.9 = 105.4 kJ/mol